# Proton affinities of NC1CCCC(N)O1 (computed, isolated molecules, 298.15 K, machine-learned potential, ±0.5 kcal/mol)

| ion formed | atom | proton affinity (kcal/mol) |
| --- | --- | --- |
| NC1CCCC([NH3+])O1 | N | 218.8 |